**Bond strengths, calculated (isolated molecules, 298.15 K, some bonds left out, machine-learned potential, ±0.02 eV)**

CC(C)c1cc(C#N)oc1C#N

{"bond": "C-C", "radicals_formed": "[CH3] + C[CH]c1cc(C#N)oc1C#N", "bond_dissociation_enthalpy_ev": 3.351}
{"bond": "C-H", "radicals_formed": "C[C](C)c1cc(C#N)oc1C#N + [H]", "bond_dissociation_enthalpy_ev": 3.731}
{"bond": "C-H", "radicals_formed": "[CH2]C(C)c1cc(C#N)oc1C#N + [H]", "bond_dissociation_enthalpy_ev": 4.436}
{"bond": "C-C", "radicals_formed": "C[CH]C + N#Cc1[c]cc(C#N)o1", "bond_dissociation_enthalpy_ev": 4.874}
{"bond": "C-H", "radicals_formed": "CC(C)c1[c]c(C#N)oc1C#N + [H]", "bond_dissociation_enthalpy_ev": 5.253}
{"bond": "C-C", "radicals_formed": "CC(C)c1c[c]oc1C#N + [C]#N", "bond_dissociation_enthalpy_ev": 5.918}
{"bond": "C-C", "radicals_formed": "CC(C)c1[c]oc(C#N)c1 + [C]#N", "bond_dissociation_enthalpy_ev": 5.992}

CC(C)c1cc(C=O)c(CO)o1

{"bond": "C-H", "radicals_formed": "CC(C)c1cc(C=O)c([CH]O)o1 + [H]", "bond_dissociation_enthalpy_ev": 3.131}
{"bond": "C-C", "radicals_formed": "[CH3] + C[CH]c1cc(C=O)c(CO)o1", "bond_dissociation_enthalpy_ev": 3.239}
{"bond": "C-O", "radicals_formed": "[CH2]c1oc(C(C)C)cc1C=O + [OH]", "bond_dissociation_enthalpy_ev": 3.337}
{"bond": "C-H", "radicals_formed": "C[C](C)c1cc(C=O)c(CO)o1 + [H]", "bond_dissociation_enthalpy_ev": 3.611}
{"bond": "C-H", "radicals_formed": "CC(C)c1cc([C]=O)c(CO)o1 + [H]", "bond_dissociation_enthalpy_ev": 3.981}
{"bond": "C-H", "radicals_formed": "[CH2]C(C)c1cc(C=O)c(CO)o1 + [H]", "bond_dissociation_enthalpy_ev": 4.447}
{"bond": "C-C", "radicals_formed": "CC(C)c1c[c]c(CO)o1 + [CH]=O", "bond_dissociation_enthalpy_ev": 4.685}
{"bond": "O-H", "radicals_formed": "CC(C)c1cc(C=O)c(C[O])o1 + [H]", "bond_dissociation_enthalpy_ev": 4.706}
{"bond": "C-C", "radicals_formed": "CC(C)c1cc(C=O)[c]o1 + [CH2]O", "bond_dissociation_enthalpy_ev": 4.752}
{"bond": "C-C", "radicals_formed": "C[CH]C + O=Cc1c[c]oc1CO", "bond_dissociation_enthalpy_ev": 4.849}
{"bond": "C-H", "radicals_formed": "CC(C)c1[c]c(C=O)c(CO)o1 + [H]", "bond_dissociation_enthalpy_ev": 5.198}

CC(C)c1cc(CN)oc1C(C)C

{"bond": "C-N", "radicals_formed": "[CH2]c1cc(C(C)C)c(C(C)C)o1 + [NH2]", "bond_dissociation_enthalpy_ev": 3.019}
{"bond": "C-C", "radicals_formed": "C[CH]c1oc(CN)cc1C(C)C + [CH3]", "bond_dissociation_enthalpy_ev": 3.213}
{"bond": "C-C", "radicals_formed": "[CH3] + C[CH]c1cc(CN)oc1C(C)C", "bond_dissociation_enthalpy_ev": 3.358}
{"bond": "C-H", "radicals_formed": "CC(C)c1cc([CH]N)oc1C(C)C + [H]", "bond_dissociation_enthalpy_ev": 3.498}
{"bond": "C-H", "radicals_formed": "C[C](C)c1oc(CN)cc1C(C)C + [H]", "bond_dissociation_enthalpy_ev": 3.719}
{"bond": "C-H", "radicals_formed": "C[C](C)c1cc(CN)oc1C(C)C + [H]", "bond_dissociation_enthalpy_ev": 3.849}
{"bond": "N-H", "radicals_formed": "CC(C)c1cc(C[NH])oc1C(C)C + [H]", "bond_dissociation_enthalpy_ev": 4.384}
{"bond": "C-H", "radicals_formed": "[CH2]C(C)c1cc(CN)oc1C(C)C + [H]", "bond_dissociation_enthalpy_ev": 4.416}
{"bond": "C-H", "radicals_formed": "[CH2]C(C)c1oc(CN)cc1C(C)C + [H]", "bond_dissociation_enthalpy_ev": 4.448}
{"bond": "C-C", "radicals_formed": "CC(C)c1c[c]oc1C(C)C + [CH2]N", "bond_dissociation_enthalpy_ev": 4.519}
{"bond": "C-C", "radicals_formed": "C[CH]C + CC(C)c1[c]cc(CN)o1", "bond_dissociation_enthalpy_ev": 4.672}
{"bond": "C-C", "radicals_formed": "CC(C)c1[c]oc(CN)c1 + C[CH]C", "bond_dissociation_enthalpy_ev": 4.781}
{"bond": "C-H", "radicals_formed": "CC(C)c1[c]c(CN)oc1C(C)C + [H]", "bond_dissociation_enthalpy_ev": 5.162}

CC(C)c1cc(F)c(Cl)o1

{"bond": "C-C", "radicals_formed": "[CH3] + C[CH]c1cc(F)c(Cl)o1", "bond_dissociation_enthalpy_ev": 3.166}
{"bond": "C-H", "radicals_formed": "C[C](C)c1cc(F)c(Cl)o1 + [H]", "bond_dissociation_enthalpy_ev": 3.542}
{"bond": "C-Cl", "radicals_formed": "CC(C)c1cc(F)[c]o1 + [Cl]", "bond_dissociation_enthalpy_ev": 4.422}
{"bond": "C-H", "radicals_formed": "[CH2]C(C)c1cc(F)c(Cl)o1 + [H]", "bond_dissociation_enthalpy_ev": 4.429}
{"bond": "C-C", "radicals_formed": "C[CH]C + Fc1c[c]oc1Cl", "bond_dissociation_enthalpy_ev": 4.844}
{"bond": "C-H", "radicals_formed": "CC(C)c1[c]c(F)c(Cl)o1 + [H]", "bond_dissociation_enthalpy_ev": 5.260}
{"bond": "C-F", "radicals_formed": "CC(C)c1c[c]c(Cl)o1 + [F]", "bond_dissociation_enthalpy_ev": 5.516}

CC(C)c1cc(N(C)C)c(C(C)C)o1

{"bond": "C-N", "radicals_formed": "C[N]c1cc(C(C)C)oc1C(C)C + [CH3]", "bond_dissociation_enthalpy_ev": 2.776}
{"bond": "C-C", "radicals_formed": "[CH3] + C[CH]c1cc(N(C)C)c(C(C)C)o1", "bond_dissociation_enthalpy_ev": 3.175}
{"bond": "C-H", "radicals_formed": "C[C](C)c1cc(N(C)C)c(C(C)C)o1 + [H]", "bond_dissociation_enthalpy_ev": 3.552}
{"bond": "C-H", "radicals_formed": "C[C](C)c1oc(C(C)C)cc1N(C)C + [H]", "bond_dissociation_enthalpy_ev": 3.558}
{"bond": "C-H", "radicals_formed": "[CH2]N(C)c1cc(C(C)C)oc1C(C)C + [H]", "bond_dissociation_enthalpy_ev": 3.979}
{"bond": "C-N", "radicals_formed": "CC(C)c1[c]cc(C(C)C)o1 + C[N]C", "bond_dissociation_enthalpy_ev": 4.246}
{"bond": "C-H", "radicals_formed": "[CH2]C(C)c1oc(C(C)C)cc1N(C)C + [H]", "bond_dissociation_enthalpy_ev": 4.433}
{"bond": "C-H", "radicals_formed": "[CH2]C(C)c1cc(N(C)C)c(C(C)C)o1 + [H]", "bond_dissociation_enthalpy_ev": 4.436}
{"bond": "C-C", "radicals_formed": "CC(C)c1cc(N(C)C)[c]o1 + C[CH]C", "bond_dissociation_enthalpy_ev": 4.508}
{"bond": "C-C", "radicals_formed": "C[CH]C + CC(C)c1o[c]cc1N(C)C", "bond_dissociation_enthalpy_ev": 4.747}
{"bond": "C-H", "radicals_formed": "CC(C)c1[c]c(N(C)C)c(C(C)C)o1 + [H]", "bond_dissociation_enthalpy_ev": 5.161}

CC(C)c1cc(N)c([N+](=O)[O-])o1

{"bond": "C-C", "radicals_formed": "[CH3] + C[CH]c1cc(N)c([N+](=O)[O-])o1", "bond_dissociation_enthalpy_ev": 3.163}
{"bond": "C-H", "radicals_formed": "C[C](C)c1cc(N)c([N+](=O)[O-])o1 + [H]", "bond_dissociation_enthalpy_ev": 3.522}
{"bond": "N-H", "radicals_formed": "CC(C)c1cc([NH])c([N+](=O)[O-])o1 + [H]", "bond_dissociation_enthalpy_ev": 4.044}
{"bond": "C-H", "radicals_formed": "[CH2]C(C)c1cc(N)c([N+](=O)[O-])o1 + [H]", "bond_dissociation_enthalpy_ev": 4.461}
{"bond": "C-C", "radicals_formed": "C[CH]C + Nc1c[c]oc1[N+](=O)[O-]", "bond_dissociation_enthalpy_ev": 4.873}
{"bond": "C-N", "radicals_formed": "CC(C)c1c[c]c([N+](=O)[O-])o1 + [NH2]", "bond_dissociation_enthalpy_ev": 5.029}
{"bond": "C-H", "radicals_formed": "CC(C)c1[c]c(N)c([N+](=O)[O-])o1 + [H]", "bond_dissociation_enthalpy_ev": 5.214}

CC(C)c1oc(Br)cc1Br

{"bond": "C-C", "radicals_formed": "[CH3] + C[CH]c1oc(Br)cc1Br", "bond_dissociation_enthalpy_ev": 3.165}
{"bond": "C-H", "radicals_formed": "C[C](C)c1oc(Br)cc1Br + [H]", "bond_dissociation_enthalpy_ev": 3.658}
{"bond": "C-Br", "radicals_formed": "CC(C)c1o[c]cc1Br + [Br]", "bond_dissociation_enthalpy_ev": 3.721}
{"bond": "C-Br", "radicals_formed": "CC(C)c1[c]cc(Br)o1 + [Br]", "bond_dissociation_enthalpy_ev": 3.770}
{"bond": "C-H", "radicals_formed": "[CH2]C(C)c1oc(Br)cc1Br + [H]", "bond_dissociation_enthalpy_ev": 4.456}
{"bond": "C-C", "radicals_formed": "C[CH]C + Brc1[c]oc(Br)c1", "bond_dissociation_enthalpy_ev": 4.957}
{"bond": "C-H", "radicals_formed": "CC(C)c1oc(Br)[c]c1Br + [H]", "bond_dissociation_enthalpy_ev": 5.297}

CC(C)c1oc(Br)cc1C(C)(C)C

{"bond": "C-C", "radicals_formed": "[CH3] + C[CH]c1oc(Br)cc1C(C)(C)C", "bond_dissociation_enthalpy_ev": 3.162}
{"bond": "C-C", "radicals_formed": "C[C](C)c1cc(Br)oc1C(C)C + [CH3]", "bond_dissociation_enthalpy_ev": 3.363}
{"bond": "C-Br", "radicals_formed": "CC(C)c1o[c]cc1C(C)(C)C + [Br]", "bond_dissociation_enthalpy_ev": 3.737}
{"bond": "C-H", "radicals_formed": "C[C](C)c1oc(Br)cc1C(C)(C)C + [H]", "bond_dissociation_enthalpy_ev": 3.818}
{"bond": "C-H", "radicals_formed": "[CH2]C(C)(C)c1cc(Br)oc1C(C)C + [H]", "bond_dissociation_enthalpy_ev": 4.400}
{"bond": "C-H", "radicals_formed": "[CH2]C(C)c1oc(Br)cc1C(C)(C)C + [H]", "bond_dissociation_enthalpy_ev": 4.451}
{"bond": "C-C", "radicals_formed": "CC(C)c1[c]cc(Br)o1 + C[C](C)C", "bond_dissociation_enthalpy_ev": 4.567}
{"bond": "C-C", "radicals_formed": "C[CH]C + CC(C)(C)c1[c]oc(Br)c1", "bond_dissociation_enthalpy_ev": 4.729}
{"bond": "C-H", "radicals_formed": "CC(C)c1oc(Br)[c]c1C(C)(C)C + [H]", "bond_dissociation_enthalpy_ev": 5.205}